A distorted molecule: calculated positions (Å), displacements from the relaxed shape (Å), forces (meV/Å, ±9) and work on the way back, half of force times distance (meV); atoms in the order of the SMILES, hydrogens last

**CS(=O)(=O)[C@@H](C=O)CO**

Positions:
C1 0.244 -0.147 -1.998
S2 1.288 -0.436 -0.442
O3 2.434 0.374 -0.529
O4 1.469 -1.881 -0.346
C5 0.355 -0.027 0.920
C6 0.082 1.582 0.926
O7 -1.001 1.942 0.924
C8 -0.932 -0.722 1.130
O9 -1.884 -0.545 0.064
H10 0.120 0.927 -2.018
H11 0.921 -0.398 -2.806
H12 -0.539 -0.640 -1.910
H13 0.945 -0.203 1.681
H14 1.029 2.088 0.881
H15 -0.769 -1.859 1.021
H16 -1.411 -0.537 2.149
H17 -2.265 0.375 0.337

Displacements:
C1 -0.076 -0.021 -0.071
S2 -0.001 0.043 0.057
O3 0.002 -0.015 -0.023
O4 0.013 0.017 0.055
C5 0.060 -0.056 0.007
C6 -0.005 0.055 0.024
O7 0.010 -0.087 -0.044
C8 0.057 0.047 0.027
O9 0.072 -0.050 -0.048
H10 0.003 -0.014 -0.053
H11 -0.021 0.024 -0.038
H12 0.059 0.061 -0.027
H13 -0.055 -0.006 -0.042
H14 0.034 -0.052 0.052
H15 -0.008 -0.029 -0.024
H16 -0.035 0.014 0.048
H17 -0.023 -0.037 0.082

Forces:
C1 8283 4717 1236
S2 -1197 -4265 -3296
O3 1314 1658 273
O4 -139 1272 -72
C5 -3731 4195 -2060
C6 4841 -5094 -295
O7 -4982 2925 197
C8 -1610 -3930 -296
O9 -806 3422 1747
H10 -423 219 -87
H11 3 -371 26
H12 -7028 -4419 541
H13 3339 -973 3917
H14 398 1329 39
H15 173 1642 783
H16 860 48 -1306
H17 704 -2376 -1345

Work:
C1 408
S2 185
O3 14
O4 -8
C5 237
C6 156
O7 156
C8 142
O9 156
H10 0
H11 5
H12 349
H13 171
H14 27
H15 34
H16 46
H17 19

Sum of the work: 2098 meV. Energy above the relaxed shape: 2013 meV